Vibrations (calculated, isolated molecules, harmonic):

O=C(c1ccnnc1)[C@H]1CC[C@@H]2NCSC[C@@H]21, C12H15N3OS:

Frequencies (harmonic, cm-1): 28, 40, 47, 90, 122, 147, 159, 206, 239, 288, 306, 325, 352, 373, 377, 422, 456, 484, 573, 626, 663, 666, 685, 692, 726, 736, 766, 786, 822, 863, 866, 882, 902, 937, 949, 958, 988, 1010, 1014, 1022, 1026, 1059, 1069, 1080, 1098, 1110, 1119, 1142, 1159, 1181, 1211, 1219, 1254, 1257, 1262, 1290, 1300, 1313, 1316, 1332, 1344, 1348, 1358, 1378, 1395, 1412, 1470, 1472, 1483, 1489, 1491, 1506, 1592, 1626, 1742, 2962, 2964, 3040, 3049, 3054, 3061, 3065, 3098, 3106, 3115, 3123, 3195, 3199, 3216, 3514
Zero-point energy: 164.8 kcal/mol
Entropy at 298.15 K (vibrations below 60 cm^-1 counted as 60): 504.5 J/(mol K)
Rotational constants (GHz): 0.879, 0.237, 0.232

CC(=O)O[C@H](N)CC(=O)O, C5H9NO4:

Frequencies (harmonic, cm-1): 36, 47, 63, 82, 128, 182, 198, 314, 340, 394, 425, 499, 519, 545, 614, 642, 661, 686, 833, 841, 909, 953, 1013, 1030, 1038, 1074, 1145, 1178, 1224, 1270, 1289, 1324, 1387, 1409, 1421, 1464, 1466, 1480, 1488, 1668, 1790, 1824, 3066, 3073, 3122, 3140, 3142, 3182, 3524, 3617, 3768
Zero-point energy: 95.1 kcal/mol
Entropy at 298.15 K (vibrations below 60 cm^-1 counted as 60): 436.9 J/(mol K)
Rotational constants (GHz): 2.078, 0.831, 0.691

C#Cc1cc(C)c2c(C#C[C@H]3CC[C@H]4CSCN[C@H]43)coc2c1, C20H19NOS:

Frequencies (harmonic, cm-1): 3, 23, 30, 54, 83, 102, 116, 127, 140, 169, 178, 185, 233, 234, 253, 266, 299, 304, 325, 335, 393, 414, 432, 450, 469, 490, 527, 533, 543, 558, 592, 616, 618, 622, 635, 651, 658, 661, 671, 684, 741, 772, 794, 800, 817, 843, 850, 872, 879, 893, 901, 945, 956, 994, 1002, 1004, 1015, 1044, 1064, 1067, 1078, 1090, 1091, 1129, 1147, 1152, 1181, 1190, 1227, 1238, 1250, 1253, 1265, 1276, 1286, 1299, 1306, 1318, 1324, 1332, 1348, 1350, 1358, 1378, 1383, 1401, 1423, 1435, 1469, 1478, 1484, 1489, 1489, 1500, 1511, 1521, 1604, 1623, 1666, 2165, 2298, 2956, 2958, 3012, 3038, 3040, 3041, 3063, 3077, 3098, 3106, 3110, 3114, 3130, 3131, 3190, 3224, 3282, 3463, 3507
Zero-point energy: 213.4 kcal/mol
Entropy at 298.15 K (vibrations below 60 cm^-1 counted as 60): 615.8 J/(mol K)
Rotational constants (GHz): 0.553, 0.096, 0.091

CSCC(=O)/C=C\CC(F)(F)F, C7H9F3OS:

Frequencies (harmonic, cm-1): 8, 32, 50, 75, 94, 129, 141, 170, 194, 276, 306, 349, 367, 410, 462, 537, 561, 600, 660, 686, 725, 753, 815, 834, 882, 913, 927, 984, 1003, 1013, 1060, 1113, 1130, 1190, 1232, 1243, 1266, 1291, 1301, 1366, 1392, 1447, 1456, 1463, 1474, 1489, 1675, 1735, 3049, 3070, 3080, 3134, 3139, 3143, 3152, 3169, 3193
Zero-point energy: 96.4 kcal/mol
Entropy at 298.15 K (vibrations below 60 cm^-1 counted as 60): 486.6 J/(mol K)
Rotational constants (GHz): 2.106, 0.282, 0.277